# Heats of reaction (calculated, isolated molecules, 298.15 K, machine-learned potential, ±0.03 eV)

| reaction | heat of reaction (eV) |
| --- | --- |
| C=C(C#CC)COCC(Cl)C(C)C ⇌ C=C(C#CC)COC=CC(C)C + hydrogen chloride (Cl) | 0.521 |
| O=CC(CCO)c1ccncc1 ⇌ C=CC(C=O)c1ccncc1 + water (O) | 0.479 |